**Proton affinities (computed, isolated molecules, 298.15 K, ±2 kJ/mol)**

CC(=O)CC=CCN(C)C

ion formed	atom	proton affinity (kJ/mol)
CC(=O)CC=CC[NH+](C)C	N	1012.6

O=CCN=CCO

ion formed	atom	proton affinity (kJ/mol)
O=CC[NH+]=CCO	N	926.4

C=Cc1ccnc(C=C)n1

ion formed	atom	proton affinity (kJ/mol)
C=Cc1cc[nH+]c(C=C)n1	N	933.8
C=Cc1ccnc(C=C)[nH+]1	N	926.3